Electron affinities of radicals, computed (isolated molecules, 298.15 K, ±0.5 kcal/mol):

radical: anion | electron affinity (kcal/mol)
[CH2]C(=O)COC(=O)O: [CH2-]C(=O)COC(=O)O | 50.7
CC(=O)COC([O])=O: CC(=O)COC(=O)[O-] | 95.1